Conformers (calculated, isolated molecules, atoms numbered as in the SMILES, hydrogens last, machine-learned potential, ±0.1 kcal/mol):

Nc1ccc(C(=O)Nc2ccccc2)c2ccccc12:

conformer	shape	ΔE (kcal/mol)
1	H21-N1-C2-C3 146°; C4-C5-C6-O7 -135°; C5-C6-N8-C9 -177°; C6-N8-C9-C10 -173°	0.00
2	H21-N1-C2-C3 -16°; C4-C5-C6-O7 44°; C5-C6-N8-C9 -180°; C6-N8-C9-C10 -179°	0.85
3	H21-N1-C2-C3 -147°; C4-C5-C6-O7 -130°; C5-C6-N8-C9 20°; C6-N8-C9-C10 -148°	2.69
4	H21-N1-C2-C3 17°; C4-C5-C6-O7 -51°; C5-C6-N8-C9 -12°; C6-N8-C9-C10 -30°	2.92

CC(=O)c1ccnc(CO)n1:

conformer	shape	ΔE (kcal/mol)
1	C1-C2-C4-C5 -180°; N7-C8-C9-O10 0°; C8-C9-O10-H19 0°; hydrogen bond O10-H···N7 2.03 Å	0.00
2	C1-C2-C4-C5 180°; N7-C8-C9-O10 -180°; C8-C9-O10-H19 0°; hydrogen bond O10-H···N11 2.02 Å	0.29
3	C1-C2-C4-C5 177°; N7-C8-C9-O10 -100°; C8-C9-O10-H19 179°	4.79
4	C1-C2-C4-C5 -1°; N7-C8-C9-O10 -180°; C8-C9-O10-H19 0°; hydrogen bond O10-H···N11 2.02 Å	4.80
5	C1-C2-C4-C5 -1°; N7-C8-C9-O10 0°; C8-C9-O10-H19 -1°; hydrogen bond O10-H···N7 2.03 Å	5.58

19
CC(=O)c1ccnc(CO)n1 conformer 1, 0.00 kcal/mol
C 0.044 2.693 1.293
C -1.108 1.764 1.061
O -2.245 2.014 1.399
C -0.820 0.452 0.371
C -1.854 -0.448 0.130
C -1.508 -1.625 -0.505
N -0.249 -1.890 -0.871
C 0.663 -0.964 -0.592
C 2.081 -1.259 -0.997
O 2.215 -2.507 -1.622
N 0.438 0.205 0.016
H 0.807 2.197 1.891
H -0.317 3.585 1.795
H 0.513 2.948 0.344
H -2.863 -0.217 0.432
H -2.246 -2.382 -0.733
H 2.415 -0.460 -1.664
H 2.704 -1.213 -0.101
H 1.331 -2.893 -1.648

19
CC(=O)c1ccnc(CO)n1 conformer 2, 0.29 kcal/mol
C 0.337 -2.184 1.680
C -0.751 -1.153 1.709
O -1.654 -1.161 2.516
C -0.701 -0.057 0.673
C -1.678 0.923 0.644
C -1.553 1.893 -0.343
N -0.555 1.895 -1.224
C 0.333 0.903 -1.109
C 1.467 0.886 -2.098
O 2.341 -0.194 -1.899
N 0.309 -0.072 -0.204
H 0.347 -2.688 0.715
H 0.171 -2.897 2.480
H 1.308 -1.703 1.792
H -2.485 0.916 1.360
H -2.275 2.694 -0.434
H 1.038 0.849 -3.102
H 2.005 1.833 -2.011
H 1.996 -0.683 -1.143

19
CC(=O)c1ccnc(CO)n1 conformer 3, 4.79 kcal/mol
C 2.478 -0.836 1.210
C 1.987 0.569 1.034
O 2.591 1.541 1.433
C 0.669 0.759 0.324
C 0.131 2.031 0.180
C -1.079 2.114 -0.488
N -1.710 1.037 -0.964
C -1.109 -0.138 -0.763
C -1.823 -1.365 -1.250
O -2.453 -1.949 -0.117
N 0.061 -0.329 -0.147
H 3.412 -0.820 1.760
H 1.729 -1.428 1.732
H 2.614 -1.303 0.236
H 0.647 2.895 0.570
H -1.566 3.066 -0.653
H -2.554 -1.067 -2.001
H -1.093 -2.050 -1.686
H -2.929 -2.727 -0.411

19
CC(=O)c1ccnc(CO)n1 conformer 4, 4.80 kcal/mol
C -2.839 -1.184 -0.776
C -1.503 -0.649 -1.219
O -1.199 -0.559 -2.384
C -0.529 -0.216 -0.145
C -0.828 -0.281 1.206
C 0.157 0.155 2.091
N 1.332 0.613 1.683
C 1.522 0.631 0.355
C 2.848 1.141 -0.137
O 2.948 1.123 -1.534
N 0.655 0.242 -0.568
H -2.708 -2.068 -0.151
H -3.420 -1.443 -1.655
H -3.375 -0.439 -0.188
H -1.774 -0.648 1.570
H -0.010 0.133 3.161
H 2.981 2.157 0.244
H 3.632 0.524 0.312
H 2.111 0.770 -1.864

c1ccc2c3c(ccc2c1)NCCC3:

conformer	shape	ΔE (kcal/mol)
1	differs in other angles	0.00
2	differs in other angles	1.30

CS(=O)(=O)[C@H]1CC[C@H]1CC#N:

conformer	shape	ΔE (kcal/mol)
1	C1-S2-C5-C6 175°; C7-C8-C9-C10 -180°	0.00
2	C1-S2-C5-C6 74°; C7-C8-C9-C10 -70°	0.06
3	C1-S2-C5-C6 75°; C7-C8-C9-C10 -175°	1.31
4	C1-S2-C5-C6 -177°; C7-C8-C9-C10 -71°	1.51
5	C1-S2-C5-C6 73°; C7-C8-C9-C10 31°	2.61

CS(=O)(=O)[C@H]1CC[C@@H]1CC#N:

conformer	shape	ΔE (kcal/mol)
1	C1-S2-C5-C6 77°; C7-C8-C9-C10 -51°	0.00
2	C1-S2-C5-C6 72°; C7-C8-C9-C10 65°	1.56
3	C1-S2-C5-C6 74°; C7-C8-C9-C10 -51°	1.59
4	C1-S2-C5-C6 -175°; C7-C8-C9-C10 -167°	1.79
5	C1-S2-C5-C6 -42°; C7-C8-C9-C10 -48°	2.58